Distorted molecules, calculated positions (Å) and forces (eV/Å, ±0.009). Atoms in the order of the SMILES, hydrogens last

COC(=O)CC(=N)N

Energy above the relaxed shape: 1.220 eV

atom x y z Fx Fy Fz
C1 -0.686 -0.718 -2.649 0.587 -2.108 -2.192
O2 -0.937 0.026 -1.537 -0.083 1.013 4.019
C3 -0.388 -0.445 -0.316 3.689 -4.100 -5.768
O4 0.418 -1.443 -0.429 -3.257 3.562 1.471
C5 -0.666 0.402 0.791 1.747 -0.639 3.138
C6 0.639 0.815 1.617 -1.374 -4.503 -1.840
N7 0.948 1.970 1.830 1.988 2.845 1.645
N8 1.397 -0.267 2.059 -4.642 1.406 -0.569
H9 0.408 -0.766 -2.935 -1.243 0.108 0.422
H10 -1.076 -1.753 -2.528 0.557 0.495 0.014
H11 -1.286 -0.293 -3.464 0.411 0.173 0.237
H12 -1.199 1.236 0.504 -0.976 1.767 -0.614
H13 -1.247 -0.165 1.499 -0.438 -0.264 0.325
H14 0.283 2.622 1.532 -0.998 1.084 -0.599
H15 1.389 -1.043 1.496 -0.118 -2.092 -1.529
H16 2.216 -0.031 2.421 4.149 1.256 1.838

CCBCC(=O)O

Energy above the relaxed shape: 0.258 eV

atom x y z Fx Fy Fz
C1 0.665 -2.010 -1.345 -0.968 0.480 -0.717
C2 0.441 -0.644 -0.674 -1.519 -0.920 -0.768
B3 -0.371 -0.618 0.648 0.061 -0.301 0.302
C4 -0.652 0.716 1.442 -1.014 -0.042 -0.404
C5 -0.150 1.961 0.805 1.302 -1.206 0.768
O6 0.986 2.359 0.991 -1.045 0.485 -0.595
O7 -1.038 2.472 -0.055 1.681 2.498 -0.998
H8 1.218 -1.908 -2.297 -0.338 -0.143 0.469
H9 1.208 -2.642 -0.692 0.711 -0.693 0.566
H10 -0.304 -2.534 -1.532 0.710 0.521 -0.016
H11 -0.089 0.009 -1.378 -0.181 0.074 0.010
H12 1.342 -0.122 -0.547 1.530 0.715 0.352
H13 -0.784 -1.647 1.146 0.069 0.409 -0.177
H14 -0.251 0.607 2.429 0.464 -0.022 0.587
H15 -1.732 0.805 1.590 -0.074 -0.159 -0.060
H16 -0.522 3.267 -0.449 -1.390 -1.693 0.682